## Computed enthalpies of isomers (gas phase, 298.15 K)

### C5H5F3O2 (±0.5 kcal/mol)

isomer                    enthalpy above the lowest of these (kcal/mol)
O=C1CC[C@@H]1OC(F)(F)F    30.8
FC(F)(F)O[C@@H]1C=COC1    29.2
O=CC(C=O)CC(F)(F)F        20.8
O=C1CC[C@@H](C(F)(F)F)O1  0.0

### C5H7FO (±0.3 kcal/mol)

isomer             enthalpy above the lowest of these (kcal/mol)
C=CCO/C=C\F        30.7
FC/C=C/[C@@H]1CO1  29.9
CC(=O)C/C=C\F      0.0

### C13H9FN2 (±0.7 kcal/mol)

isomer                        enthalpy above the lowest of these (kcal/mol)
C#CCc1nccc(-c2ccc(F)cc2)n1    52.5
C#CCc1ccnc(-c2ccc(F)cc2)n1    49.7
CC#Cc1ccnc(-c2ccc(F)cc2)n1    46.9
Fc1nc2ccc(-c3ccccc3)cc2[nH]1  2.4
Fc1ccc2nc(-c3ccccc3)[nH]c2c1  0.0

### C10H10O (±0.2 kcal/mol)

isomer                      enthalpy above the lowest of these (kcal/mol)
C=C[C@@H]1O[C@@H]1c1ccccc1  0.8
C=C[C@@H]1O[C@H]1c1ccccc1   0.0

### C9H20N2O (±0.2 kcal/mol)

isomer                     enthalpy above the lowest of these (kcal/mol)
CCO[C@@]1(C)NCCC[C@H]1NC   0.0
CCO[C@@]1(C)NCCC[C@@H]1NC  0.0

### C9H11F3N6O5 (±0.3 kcal/mol)

isomer                                          enthalpy above the lowest of these (kcal/mol)
N[C@@H](O)Cc1nnc(C=O)c(C(F)(F)F)c1NO/C(=N\O)NO  0.1
N[C@@H](O)Cc1nnc(C=O)c(C(F)(F)F)c1NO/C(=N/O)NO  0.0

### C14H19N (±0.2 kcal/mol)

isomer                      enthalpy above the lowest of these (kcal/mol)
CC(C)(C)/N=C\C=C/Cc1ccccc1  8.3
CC(C)(C)/N=C\C=C\Cc1ccccc1  5.0
CC(C)(C)/N=C/C=C\Cc1ccccc1  2.6
CC(C)(C)/N=C/C=C/Cc1ccccc1  0.0

### C9H10O4 (±0.2 kcal/mol)

isomer                            enthalpy above the lowest of these (kcal/mol)
C=C/C=C(\C(=O)C(=O)OC)[C@@H]1CO1  1.6
C=C/C=C(/C(=O)C(=O)OC)[C@@H]1CO1  0.0